## Conformers, computed (gas phase, atoms numbered as in the SMILES, hydrogens last, ±0.4 kJ/mol)

### C=CC[C@@H](Cc1ccc([N+](=O)[O-])cc1)OC(C)=O

conformer: shape, energy above the lowest (kJ/mol)
1: C1-C2-C3-C4 -117°; C2-C3-C4-C5 70°; C3-C4-C5-C6 -175°; C4-C5-C6-C7 83°; C8-C9-N10-O11 180°, 0.00
2: C1-C2-C3-C4 119°; C2-C3-C4-C5 173°; C3-C4-C5-C6 -72°; C4-C5-C6-C7 108°; C8-C9-N10-O11 -180°, 0.46
3: C1-C2-C3-C4 121°; C2-C3-C4-C5 -58°; C3-C4-C5-C6 -176°; C4-C5-C6-C7 -97°; C8-C9-N10-O11 2°, 1.85
4: C1-C2-C3-C4 117°; C2-C3-C4-C5 178°; C3-C4-C5-C6 175°; C4-C5-C6-C7 42°; C8-C9-N10-O11 -180°, 2.36
5: C1-C2-C3-C4 116°; C2-C3-C4-C5 180°; C3-C4-C5-C6 -67°; C4-C5-C6-C7 -72°; C8-C9-N10-O11 -180°, 2.95

### C=CC[C@@H](Cc1ccccc1)OC(C)=O

1: C1-C2-C3-C4 125°; C2-C3-C4-C5 -60°; C3-C4-C5-C6 -68°; C4-C5-C6-C7 107°; C3-C4-O12-C13 155°, 0.00
2: C1-C2-C3-C4 -118°; C2-C3-C4-C5 176°; C3-C4-C5-C6 -72°; C4-C5-C6-C7 106°; C3-C4-O12-C13 156°, 1.20
3: C1-C2-C3-C4 118°; C2-C3-C4-C5 174°; C3-C4-C5-C6 -72°; C4-C5-C6-C7 -73°; C3-C4-O12-C13 154°, 1.29
4: C1-C2-C3-C4 118°; C2-C3-C4-C5 -179°; C3-C4-C5-C6 -178°; C4-C5-C6-C7 81°; C3-C4-O12-C13 104°, 2.15
5: C1-C2-C3-C4 125°; C2-C3-C4-C5 -59°; C3-C4-C5-C6 -64°; C4-C5-C6-C7 110°; C3-C4-O12-C13 83°, 2.41

### C=CC[C@@H](Cc1ccncc1)OC(C)=O

1: C1-C2-C3-C4 125°; C2-C3-C4-C5 -59°; C3-C4-C5-C6 -69°; C4-C5-C6-C7 107°; C3-C4-O12-C13 156°, 0.00
2: C1-C2-C3-C4 -117°; C2-C3-C4-C5 176°; C3-C4-C5-C6 -72°; C4-C5-C6-C7 -71°; C3-C4-O12-C13 157°, 1.54
3: C1-C2-C3-C4 117°; C2-C3-C4-C5 173°; C3-C4-C5-C6 -73°; C4-C5-C6-C7 106°; C3-C4-O12-C13 155°, 1.77
4: C1-C2-C3-C4 118°; C2-C3-C4-C5 -179°; C3-C4-C5-C6 -179°; C4-C5-C6-C7 77°; C3-C4-O12-C13 103°, 2.30
5: C1-C2-C3-C4 126°; C2-C3-C4-C5 -58°; C3-C4-C5-C6 -64°; C4-C5-C6-C7 111°; C3-C4-O12-C13 84°, 2.88

### C=CC[C@@H](NC(C)=O)OC(C)=O

1: C1-C2-C3-C4 122°; C2-C3-C4-N5 -174°; C3-C4-N5-C6 -137°; C4-N5-C6-C7 -173°; C3-C4-O9-C10 -66°, 0.00
2: C1-C2-C3-C4 114°; C2-C3-C4-N5 -57°; C3-C4-N5-C6 -165°; C4-N5-C6-C7 14°; C3-C4-O9-C10 85°, 4.25
3: C1-C2-C3-C4 114°; C2-C3-C4-N5 65°; C3-C4-N5-C6 -159°; C4-N5-C6-C7 -173°; C3-C4-O9-C10 85°, 5.60
4: C1-C2-C3-C4 5°; C2-C3-C4-N5 69°; C3-C4-N5-C6 -148°; C4-N5-C6-C7 -175°; C3-C4-O9-C10 85°, 7.15
5: C1-C2-C3-C4 113°; C2-C3-C4-N5 65°; C3-C4-N5-C6 -162°; C4-N5-C6-C7 15°; C3-C4-O9-C10 85°, 7.70

### C=CC[C@@H](OC(C)=O)B(O)O

1: C1-C2-C3-C4 -116°; C2-C3-C4-O5 61°; C3-C4-O5-C6 -97°; C4-O5-C6-C7 173°; C3-C4-B9-O10 56°, 0.00
2: C1-C2-C3-C4 113°; C2-C3-C4-O5 173°; C3-C4-O5-C6 169°; C4-O5-C6-C7 -180°; C3-C4-B9-O10 105°, 7.26
3: C1-C2-C3-C4 -113°; C2-C3-C4-O5 165°; C3-C4-O5-C6 89°; C4-O5-C6-C7 -179°; C3-C4-B9-O10 -179°, 16.40

### C=CC[C@@H](OC(C)=O)C(C)=O

1: C1-C2-C3-C4 119°; C2-C3-C4-O5 63°; C3-C4-O5-C6 -177°; C4-O5-C6-C7 -177°; C3-C4-C9-C10 94°, 0.00
2: C1-C2-C3-C4 115°; C2-C3-C4-O5 174°; C3-C4-O5-C6 -179°; C4-O5-C6-C7 -178°; C3-C4-C9-C10 104°, 0.33
3: C1-C2-C3-C4 -113°; C2-C3-C4-O5 -60°; C3-C4-O5-C6 -163°; C4-O5-C6-C7 178°; C3-C4-C9-C10 -108°, 0.37
4: C1-C2-C3-C4 -127°; C2-C3-C4-O5 -68°; C3-C4-O5-C6 -166°; C4-O5-C6-C7 -172°; C3-C4-C9-C10 63°, 1.08
5: C1-C2-C3-C4 -117°; C2-C3-C4-O5 65°; C3-C4-O5-C6 -176°; C4-O5-C6-C7 -176°; C3-C4-C9-C10 92°, 1.38